Enthalpies of isomers, computed (isolated molecules, 298.15 K, ±1 kJ/mol)

C5H8ClN:

isomer	ΔH relative to the lowest isomer listed (kJ/mol)
CC/N=C/C=C/Cl	17
CC/C=C/C=N/Cl	76
C=CN[C@H](Cl)C=C	35
N/C=C/C=C/CCl	0
C/C=C/C=N/CCl	14
C=CCN/C=C\Cl	46

C7H8N2S:

isomer	ΔH relative to the lowest isomer listed (kJ/mol)
N/N=C/C=C/c1cccs1	0
N/N=C\C=C/c1cccs1	18
N/N=C\C=C\c1cccs1	8
N/N=C/C=C\c1cccs1	12

C4H6ClFO:

isomer	ΔH relative to the lowest isomer listed (kJ/mol)
FC[C@H]1O[C@@H]1CCl	102
O=C(CF)CCCl	0
FCCO/C=C\Cl	99
FCO/C=C/CCl	67
O/C(=C\CCl)CF	38

C3H3N3O3:

isomer	ΔH relative to the lowest isomer listed (kJ/mol)
O/N=C/c1nnc(O)o1	0
O/N=C\c1nnc(O)o1	4

C14H19NO:

isomer	ΔH relative to the lowest isomer listed (kJ/mol)
COC[C@H]1CCC=C[C@@H]1c1ccc(N)cc1	0
COC[C@H]1CCC=C[C@H]1c1ccc(N)cc1	1

C6H12O2S2:

isomer	ΔH relative to the lowest isomer listed (kJ/mol)
CS(=O)(=O)[C@H]1CCC[C@H]1S	9
CS(=O)(=O)[C@H]1CCC[C@@H]1S	0